# Conformers of CP(C)[C@H](OC(=O)[C@H]1[C@H](C(=O)O)C[C@@]1(N)F)[N+](=O)[O-], computed (isolated molecules, atoms numbered as in the SMILES, hydrogens last, from a machine-learned potential, ±0.1 kcal/mol)

conformer: shape, energy above the lowest (kcal/mol)
1: C1-P2-C4-O5 72°; P2-C4-O5-C6 148°; C4-O5-C6-O7 -11°; O5-C6-C8-C9 178°; C8-C9-C10-O11 -6°, 0.00
2: C1-P2-C4-O5 177°; P2-C4-O5-C6 167°; C4-O5-C6-O7 -2°; O5-C6-C8-C9 -31°; C8-C9-C10-O11 -134°, 0.60
3: C1-P2-C4-O5 47°; P2-C4-O5-C6 126°; C4-O5-C6-O7 -12°; O5-C6-C8-C9 -174°; C8-C9-C10-O11 -4°, 0.83
4: C1-P2-C4-O5 -59°; P2-C4-O5-C6 124°; C4-O5-C6-O7 -13°; O5-C6-C8-C9 -176°; C8-C9-C10-O11 -2°, 1.07
5: C1-P2-C4-O5 -53°; P2-C4-O5-C6 163°; C4-O5-C6-O7 -4°; O5-C6-C8-C9 -38°; C8-C9-C10-O11 -132°, 1.28